Calculated positions (bohr), relaxed positions (bohr), forces (hartree/bohr, ±0.00018) and work on the way back, half of force times distance (hartree), a distorted molecule. Atoms in the order of the SMILES, hydrogens last

# O=C(Cc1ccccc1)[C@H](O)Cc1ccccc1

| atom | x (bohr) | y (bohr) | z (bohr) | x0 (bohr) | y0 (bohr) | z0 (bohr) | Fx (hartree/bohr) | Fy (hartree/bohr) | Fz (hartree/bohr) | work (hartree) |
| --- | --- | --- | --- | --- | --- | --- | --- | --- | --- | --- |
| O1 | -0.562 | 5.829 | 0.050 | -0.562 | 5.829 | 0.050 | -0.0004 | 0.0001 | 0.0001 | 0.0000 |
| C2 | 0.971 | 4.424 | -0.908 | 0.971 | 4.424 | -0.908 | -0.0009 | -0.0003 | 0.0000 | 0.0000 |
| C3 | 0.644 | 3.457 | -3.588 | 0.644 | 3.457 | -3.588 | -0.0004 | 0.0005 | 0.0000 | 0.0000 |
| C4 | -0.869 | 1.035 | -3.533 | -0.869 | 1.035 | -3.533 | 0.0004 | 0.0002 | 0.0004 | 0.0000 |
| C5 | -3.470 | 1.129 | -3.108 | -3.470 | 1.129 | -3.108 | -0.0008 | -0.0001 | -0.0001 | 0.0000 |
| C6 | -4.889 | -1.079 | -3.019 | -4.889 | -1.079 | -3.019 | 0.0002 | 0.0006 | 0.0001 | 0.0000 |
| C7 | -3.719 | -3.414 | -3.328 | -3.719 | -3.414 | -3.328 | -0.0005 | 0.0002 | -0.0001 | 0.0000 |
| C8 | -1.128 | -3.524 | -3.735 | -1.128 | -3.524 | -3.735 | 0.0005 | 0.0000 | -0.0001 | 0.0000 |
| C9 | 0.288 | -1.310 | -3.842 | 0.288 | -1.310 | -3.842 | 0.0002 | -0.0001 | 0.0000 | 0.0000 |
| C10 | 3.319 | 3.611 | 0.580 | 3.319 | 3.611 | 0.580 | 0.0005 | 0.0227 | 0.0027 | 0.0000 |
| O11 | 4.796 | 1.850 | -0.676 | 4.714 | 1.692 | -0.638 | -0.0288 | -0.0784 | 0.0127 | 0.0076 |
| C12 | 2.667 | 2.936 | 3.322 | 2.667 | 2.936 | 3.322 | 0.0015 | -0.0024 | -0.0006 | 0.0000 |
| C13 | 1.354 | 0.421 | 3.493 | 1.354 | 0.421 | 3.493 | -0.0001 | 0.0001 | -0.0005 | 0.0000 |
| C14 | -1.262 | 0.231 | 3.186 | -1.262 | 0.231 | 3.186 | 0.0004 | -0.0007 | 0.0001 | 0.0000 |
| C15 | -2.444 | -2.113 | 3.233 | -2.444 | -2.113 | 3.233 | -0.0007 | 0.0005 | -0.0001 | 0.0000 |
| C16 | -1.034 | -4.305 | 3.578 | -1.034 | -4.305 | 3.578 | 0.0002 | 0.0001 | 0.0002 | 0.0000 |
| C17 | 1.567 | -4.141 | 3.887 | 1.567 | -4.141 | 3.887 | 0.0000 | 0.0001 | -0.0001 | 0.0000 |
| C18 | 2.750 | -1.790 | 3.844 | 2.750 | -1.790 | 3.844 | 0.0001 | -0.0004 | -0.0006 | 0.0000 |
| H19 | 2.476 | 3.131 | -4.457 | 2.476 | 3.131 | -4.457 | 0.0001 | 0.0000 | -0.0001 | 0.0000 |
| H20 | -0.386 | 4.905 | -4.624 | -0.386 | 4.905 | -4.624 | 0.0001 | -0.0001 | 0.0000 | 0.0000 |
| H21 | -4.376 | 2.945 | -2.846 | -4.376 | 2.945 | -2.846 | 0.0002 | -0.0003 | 0.0000 | 0.0000 |
| H22 | -6.906 | -0.976 | -2.707 | -6.906 | -0.976 | -2.707 | 0.0002 | -0.0001 | -0.0001 | 0.0000 |
| H23 | -4.822 | -5.131 | -3.259 | -4.822 | -5.131 | -3.259 | 0.0000 | -0.0002 | 0.0001 | 0.0000 |
| H24 | -0.206 | -5.330 | -3.985 | -0.206 | -5.330 | -3.985 | 0.0000 | 0.0000 | 0.0001 | 0.0000 |
| H25 | 2.301 | -1.399 | -4.200 | 2.301 | -1.399 | -4.200 | -0.0002 | 0.0000 | 0.0000 | 0.0000 |
| H26 | 4.542 | 5.277 | 0.588 | 4.542 | 5.277 | 0.588 | -0.0048 | 0.0058 | 0.0037 | 0.0000 |
| H27 | 3.910 | 0.105 | -0.251 | 3.910 | 0.105 | -0.251 | 0.0324 | 0.0521 | -0.0171 | 0.0000 |
| H28 | 4.425 | 2.878 | 4.393 | 4.425 | 2.878 | 4.393 | -0.0001 | 0.0001 | 0.0000 | 0.0000 |
| H29 | 1.484 | 4.436 | 4.084 | 1.484 | 4.436 | 4.084 | -0.0001 | 0.0001 | -0.0005 | 0.0000 |
| H30 | -2.364 | 1.930 | 2.910 | -2.364 | 1.930 | 2.910 | -0.0002 | 0.0003 | -0.0001 | 0.0000 |
| H31 | -4.470 | -2.229 | 2.989 | -4.470 | -2.229 | 2.989 | 0.0005 | 0.0000 | 0.0000 | 0.0000 |
| H32 | -1.959 | -6.126 | 3.611 | -1.959 | -6.126 | 3.611 | -0.0001 | -0.0001 | 0.0000 | 0.0000 |
| H33 | 2.677 | -5.832 | 4.170 | 2.677 | -5.832 | 4.170 | 0.0001 | -0.0001 | 0.0000 | 0.0000 |
| H34 | 4.775 | -1.664 | 4.108 | 4.775 | -1.664 | 4.108 | 0.0003 | 0.0001 | 0.0002 | 0.0000 |

Sum of the work: 0.0076 hartree. Energy above the relaxed shape: 0.0083 hartree